Enthalpies of isomers of C10H10O (calculated, gas phase, 298.15 K, machine-learned potential, ±0.2 kcal/mol):

isomer,enthalpy above the lowest of these (kcal/mol)
CC#C/C=C(\C)c1ccco1,0.0
CC#C/C=C(/C)c1ccco1,1.3